Heats of reaction (computed, isolated molecules, 298.15 K, ±0.6 kcal/mol)

| reaction | type | ΔH (kcal/mol) | Gibbs energy of reaction (kcal/mol) | log10 K |
| --- | --- | --- | --- | --- |
| ClC1NCCC2CCC21 + O (water) -> OC1NCCC2CCC21 + Cl (hydrogen chloride) | exchange of chlorine for hydroxyl | 3.3 | 4.3 | -3.2 |
| ClC1NCCC2CCC21 + [H][H] (hydrogen) -> CCC1CCCNC1Cl | opening of the four-membered ring with hydrogen | -37.7 | -30.1 | 22.0 |